Enthalpies of isomers (computed, gas phase, 298.15 K)

**C8H11N2OPS (±0.2 kcal/mol)**

isomer,relative enthalpy (kcal/mol)
C=Cc1csnc1/C(=N\O)P(C)C,0.0
C=Cc1csnc1/C(=N/O)P(C)C,0.2

**C12H15NS (±0.6 kcal/mol)**

isomer,relative enthalpy (kcal/mol)
c1nc2c(c3c1CCCC3)CSCC2,0.0
CSc1cccc2cc(C(C)C)[nH]c12,0.6
c1cnc2c(c1)[C@@H]1CCCC[C@@H]1SC2,0.8
CC(C)(C)c1cccc2cc(S)[nH]c12,1.9
c1cc2c(cn1)[C@@H]1CCCC[C@@H]1SC2,2.2
CSc1c[nH]c2cc(C(C)C)ccc12,3.8
Nc1ccc([C@@H]2C=CCC[C@H]2S)cc1,12.1
C=Cc1ccc2c(c1SC)NCCC2,17.4
C=C[C@@H](S/C=C/C)c1ccc(N)cc1,34.5
C=C[C@@H](CC)S/C=C/c1ccncc1,37.8
CS/C=C\[C@@H]1C[C@H]1c1ccc(N)cc1,39.7
C=C[C@@H](S)C[C@H](C=C)c1ccncc1,41.0

**C8H14N2O (±0.5 kcal/mol)**

isomer,relative enthalpy (kcal/mol)
C=C[C@@H](CN)N/C=C\C(C)=O,0.0
C=C[C@@H](CC(C)=O)N/C=C\N,8.2
C=C[C@@H](N/C=C\C=O)N(C)C,13.9
C=C[C@@H](N/C=C\CN)[C@H]1CO1,40.2

**C5H6F2O2 (±0.19 kcal/mol)**

isomer,relative enthalpy (kcal/mol)
O=C/C=C/[C@@H](O)C(F)F,0.0
O=C/C=C\[C@@H](O)C(F)F,2.1